Electron affinities of radicals (computed, isolated molecules, 298.15 K, from a machine-learned potential, ±2 kJ/mol)

radical	anion	electron affinity (kJ/mol)
CN(C=CN)CC[NH]	CN(C=CN)CC[NH-]	76
CN(C=C[NH])CCN	CN(C=C[NH-])CCN	102
O=C(NC12CCCCC1CCC2)[C]1CCCCC1	O=C(NC12CCCCC1CCC2)[C-]1CCCCC1	125
CC(=O)C[SiH2]Cc1ccc([NH])cc1	CC(=O)C[SiH2]Cc1ccc([NH-])cc1	178
CCCC(=O)[CH]Cl	CCCC(=O)[CH-]Cl	199
CC[CH]C(=O)CCl	CC[CH-]C(=O)CCl	201
COc1coc([O])n1	COc1coc([O-])n1	213
[CH2]C(=O)c1cc(C(C)C)nc(SC)n1	[CH2-]C(=O)c1cc(C(C)C)nc(SC)n1	230
CC(=O)[CH][SiH2]Cc1ccc(N)cc1	CC(=O)[CH-][SiH2]Cc1ccc(N)cc1	236
[CH2]S(=O)(=O)c1cccc(S(=O)(=O)NCCN)c1	[CH2-]S(=O)(=O)c1cccc(S(=O)(=O)NCCN)c1	269
O=C([N]C12CCCCC1CCC2)C1CCCCC1	O=C([N-]C12CCCCC1CCC2)C1CCCCC1	274
Cc1ccc2c(c1)[N]C=C2C=O	Cc1ccc2c(C=O)c[n-]c2c1	301
CS(=O)(=O)c1cccc(S(=O)(=O)[N]CCN)c1	CS(=O)(=O)c1cccc(S(=O)(=O)[N-]CCN)c1	350